# Enthalpies of isomers of C7H6BrCl (computed, isolated molecules, 298.15 K, machine-learned potential, ±1.7 kJ/mol)

isomer,relative enthalpy (kJ/mol)
Clc1ccc(CBr)cc1,0
Clc1cccc(CBr)c1,0
ClCc1ccc(Br)cc1,7
ClCc1cccc(Br)c1,7